**Calculated heats of reaction (gas phase, 298.15 K, machine-learned potential, ±2 kJ/mol)**

| reaction | ΔH (kJ/mol) | Gibbs energy of reaction (kJ/mol) |
| --- | --- | --- |
| CC(CO)C(F)F + ClCl = CC(Cl)(CO)C(F)F + Cl | -125.1 | -119.8 |
| CC(CO)C(F)F + C = CC(C)C(F)F + CO | 23.2 | 15.5 |
| CC(CO)C(N)=O + C = CC + NC(=O)CCO | 13.8 | 8.8 |
| CC(CO)C(N)=O = CC(C=O)C(N)=O + [H][H] | 79.4 | 41.9 |